# Electron affinities of radicals, computed (gas phase, 298.15 K, from a machine-learned potential, ±0.5 kcal/mol)

radical: anion, electron affinity (kcal/mol)
CN(C)C1C[CH]C(=O)C(O)C1: CN(C)C1C[CH-]C(=O)C(O)C1, 48.5
CN(C)C1CCC(=O)[C](O)C1: CN(C)C1CCC(=O)[C-](O)C1, 31.3
CN(C)C1CCC(=O)C([O])C1: CN(C)C1CCC(=O)C([O-])C1, 55.9
[O]C1C=C(C2CC2)C1: [O-]C1C=C(C2CC2)C1, 45.7
C=C[C](c1ccc(C(F)(F)F)cc1)S(C)=O: C=C[C-](c1ccc(C(F)(F)F)cc1)S(C)=O, 52.4
CCCOC(=O)O[CH]C(C)=O: CCCOC(=O)O[CH-]C(C)=O, 42.6
[CH2]C(=O)COC(=O)OCCC: [CH2-]C(=O)COC(=O)OCCC, 50.0